Computed isomers (isolated molecules, 298.15 K)

C11H12N6O4S (±0.9 kcal/mol):

isomer: relative enthalpy (kcal/mol)
- N[C@@H]1C[C@@H](S(=O)(=O)c2nnno2)C[C@@H]1C(=O)c1cnccn1: 0.0
- C#C[C@@H]1O[C@@](C=C)(NC(=O)c2nnns2)[C@H](NO)[C@H]1C(N)=O: 26.6

C11H11FO3S (±0.3 kcal/mol):

- C[S@@](=O)[C@H]1C(=O)OC[C@@H]1c1ccc(F)cc1: 0.0
- C[S@@](=O)[C@@H]1C(=O)OC[C@H]1c1ccc(F)cc1: 0.1
- C[S@@](=O)[C@@H]1C(=O)OC[C@@H]1c1ccc(F)cc1: 0.7
- C[S@@](=O)[C@H]1C(=O)OC[C@H]1c1ccc(F)cc1: 1.0

C13H15NO3 (±0.3 kcal/mol):

- CC(=O)NC(=O)/C=C\[C@@H](O)Cc1ccccc1: 0.0
- CC(=O)NC(=O)/C=C/[C@@H](O)Cc1ccccc1: 0.4

C8H12O (±0.4 kcal/mol):

- C=C/C=C(/C)CC(C)=O: 0.0
- C#CCC(C)(C)C(C)=O: 15.2
- C#CCC(=O)CC(C)C: 18.0
- O=C[C@@H]1CC[C@H]1C1CC1: 22.6
- C=CC/C(=C/O)C1CC1: 26.3
- C=CCC#CCCCO: 34.6
- C=CCO/C=C\C1CC1: 38.3
- C#C[C@@H]1O[C@H]1C(C)(C)C: 42.4